Reaction enthalpies from bond strengths (calculated, gas phase, 298.15 K, bond dissociation enthalpies in kcal/mol, ±0.4 kcal/mol)

O=C(CCCl)OO + [H][H] → CCl + CC(=O)OO; broken C-C in O=C(CCCl)OO 84.0, H-H in [H][H] 104.1; formed C-H in CCl 99.1, C-H in CC(=O)OO 99.0; ΔH 188.1 - 198.1 = -10.0 kcal/mol

O=C(CF)OO + N → NCC(=O)OO + F; broken C-F in O=C(CF)OO 102.5, N-H in N 107.2; formed C-N in NCC(=O)OO 82.0, F-H in F 136.3; ΔH 209.7 - 218.3 = -8.6 kcal/mol